**Computed vibrations (gas phase, harmonic)**

O=[N+]([O-])C/N=C\CO, C3H6N2O3

Frequencies (harmonic, cm-1): 43, 78, 167, 223, 247, 337, 422, 496, 604, 616, 726, 786, 827, 863, 931, 1028, 1050, 1108, 1159, 1248, 1255, 1371, 1395, 1402, 1428, 1446, 1479, 1508, 1616, 1730, 3000, 3069, 3084, 3102, 3188, 3742
Zero-point energy: 280 kJ/mol
Entropy at 298.15 K (vibrations below 60 cm^-1 counted as 60): 368.4 J/(mol K)
Rotational constants (GHz): 3.875, 1.503, 1.251

O=[N+]([O-])C/N=C/F, C2H3FN2O2

Frequencies (harmonic, cm-1): 38, 45, 194, 317, 364, 437, 578, 663, 772, 921, 980, 1070, 1126, 1224, 1258, 1362, 1389, 1405, 1510, 1631, 1751, 3046, 3139, 3185
Zero-point energy: 170 kJ/mol
Entropy at 298.15 K (vibrations below 60 cm^-1 counted as 60): 348.7 J/(mol K)
Rotational constants (GHz): 8.325, 1.396, 1.259

O=[N+]([O-])C/N=C/c1ccncc1, C7H7N3O2

Frequencies (harmonic, cm-1): 16, 33, 60, 92, 150, 265, 299, 332, 382, 424, 500, 530, 591, 672, 676, 739, 761, 829, 879, 892, 926, 982, 1002, 1006, 1010, 1077, 1085, 1100, 1117, 1232, 1246, 1253, 1267, 1351, 1363, 1402, 1412, 1444, 1495, 1530, 1609, 1626, 1646, 1710, 3025, 3030, 3164, 3177, 3183, 3194, 3219
Zero-point energy: 371 kJ/mol
Entropy at 298.15 K (vibrations below 60 cm^-1 counted as 60): 428.7 J/(mol K)
Rotational constants (GHz): 3.261, 0.373, 0.362